**Computed geometry (gas phase, Å, at the energy minimum)**

C[C@H](O)C(=O)OCC(C)(C)C, C8H16O3:

Rotational constants (GHz): 2.260, 0.530, 0.487

27
C8H16O3
C -3.102 1.035 -0.709
C -2.948 -0.445 -0.397
O -4.116 -0.944 0.207
C -1.770 -0.696 0.521
O -1.881 -1.219 1.605
O -0.620 -0.281 -0.003
C 0.545 -0.487 0.821
C 1.766 0.027 0.079
C 2.969 -0.206 0.990
C 1.618 1.519 -0.207
C 1.950 -0.743 -1.226
H -2.230 1.411 -1.241
H -3.233 1.599 0.212
H -3.985 1.174 -1.327
H -2.752 -0.993 -1.324
H -3.842 -1.330 1.048
H 0.632 -1.553 1.038
H 0.401 0.044 1.763
H 2.863 0.337 1.930
H 3.090 -1.266 1.220
H 3.881 0.138 0.503
H 1.489 2.081 0.719
H 0.758 1.712 -0.847
H 2.509 1.895 -0.709
H 2.843 -0.393 -1.745
H 1.096 -0.605 -1.887
H 2.067 -1.811 -1.035

C[C@H](O)C(=O)OCS, C4H8O3S:

Rotational constants (GHz): 3.503, 0.910, 0.854

16
C4H8O3S
C 0.468 1.945 -0.620
C 1.215 0.621 -0.578
O 1.713 0.291 -1.850
C 0.313 -0.492 -0.093
O 0.026 -1.454 -0.765
O -0.128 -0.286 1.151
C -1.025 -1.288 1.649
S -2.693 -1.157 0.999
H 0.145 2.239 0.376
H -0.402 1.863 -1.270
H 1.131 2.706 -1.023
H 2.046 0.694 0.129
H 1.315 -0.553 -2.093
H -0.618 -2.272 1.443
H -1.082 -1.108 2.716
H -2.424 -1.748 -0.170